Reaction enthalpies from bond strengths (computed, isolated molecules, 298.15 K, bond dissociation enthalpies in kcal/mol, ±0.5 kcal/mol)

ON=Cc1cnsn1 + hydrogen fluoride (F) → ON=CF + c1cnsn1; broken C-C in ON=Cc1cnsn1 113.0, F-H in hydrogen fluoride (F) 136.3; formed C-F in ON=CF 119.5, C-H in c1cnsn1 113.4; ΔH 249.3 - 232.9 = 16.4 kcal/mol

O=C(O)Cc1cnco1 + chlorine (ClCl) → ClCc1cnco1 + O=C(O)Cl; broken C-C in O=C(O)Cc1cnco1 76.7, Cl-Cl in chlorine (ClCl) 57.8; formed C-Cl in ClCc1cnco1 68.0, C-Cl in O=C(O)Cl 84.1; ΔH 134.5 - 152.1 = -17.6 kcal/mol

C#CCCC(=O)S + methane (C) → methanethiol (CS) + C#CCCC=O; broken S-C in C#CCCC(=O)S 74.4, C-H in methane (C) 104.7; formed S-C in methanethiol (CS) 74.4, C-H in C#CCCC=O 89.6; ΔH 179.1 - 164.0 = 15.1 kcal/mol

N=CN + hydrogen peroxide (OO) → water (O) + NC=NO; broken H-N in N=CN 96.8, O-O in hydrogen peroxide (OO) 50.1; formed H-O in water (O) 118.6, N-O in NC=NO 66.0; ΔH 146.9 - 184.6 = -37.7 kcal/mol